**Isomers (calculated, gas phase, 298.15 K, from a machine-learned potential, ±0.017 eV)**

C7H11NO4

isomer	ΔH relative to the lowest isomer listed (eV)
CC(C)(C)C(=O)CC(=O)[N+](=O)[O-]	3.373
NC(=O)COC(=O)[C@@H](O)C1CC1	0.818
C=CCOC(=O)[C@@H](O)NC(C)=O	0.597
COC(=O)N(C(=O)O)C1CCC1	0.276
O=C(O)CN(C(=O)O)C1CCC1	0.128
CC(=O)OC(=O)CC(=O)N(C)C	0.000

C12H16N2O2S

isomer	ΔH relative to the lowest isomer listed (eV)
CS(=O)(=O)[C@@H]1CCC[C@@H]1/N=N/c1ccccc1	0.120
CS(=O)(=O)[C@@H]1CCC[C@H]1/N=N/c1ccccc1	0.000